Computed bond lengths and angles (isolated molecules, atoms numbered as in the SMILES, hydrogens last):

**C#CN(C[C@H]1C[C@H](C(C)(C)CC(N)=O)[C@H](C(N)=O)N1)c1ccno1**

bond,length (Å)
C1#C2,1.205
C2-N3,1.345
N3-C4,1.467
C4-C5,1.527
C5-C6,1.525
C6-C7,1.530
C7-C8,1.538
C8-C9,1.533
C8-C10,1.533
C8-C11,1.551
C11-C12,1.513
C12-N13,1.358
C12=O14,1.220
C7-C15,1.557
C15-C16,1.533
C16-N17,1.348
C16=O18,1.224
C15-N19,1.473
N3-C20,1.374
C20:C21,1.361
C21:C22,1.416
C22:N23,1.306
N23:O24,1.415
N19-C5,1.468
O24:C20,1.339
C1-H25,1.061
C4-H26,1.090
C4-H27,1.087
C5-H28,1.093
C6-H29,1.089
C6-H30,1.091
C7-H31,1.095
C9-H32,1.090
C9-H33,1.089
C9-H34,1.092
C10-H35,1.090
C10-H36,1.092
C10-H37,1.086
C11-H38,1.086
C11-H39,1.090
N13-H40,1.009
N13-H41,1.005
C15-H42,1.090
N17-H43,1.007
N17-H44,1.004
N19-H45,1.009
C21-H46,1.073
C22-H47,1.077

angle,value (degrees)
C1-C2-N3,178.8
C2-N3-C4,119.3
C2-N3-C20,118.6
C4-N3-C20,121.9
N3-C4-C5,112.4
C4-C5-C6,110.5
C4-C5-N19,113.6
C6-C5-N19,103.6
C5-C6-C7,102.7
C6-C7-C8,116.9
C6-C7-C15,101.9
C8-C7-C15,121.1
C7-C8-C9,108.4
C7-C8-C10,108.7

**C#CN(C[C@H]1C[C@@H](C(C)(C)CC(N)=O)[C@H](C(N)=O)N1)c1ccno1**

bond,length (Å)
C1#C2,1.205
C2-N3,1.345
N3-C4,1.463
C4-C5,1.516
C5-C6,1.527
C6-C7,1.543
C7-C8,1.546
C8-C9,1.529
C8-C10,1.532
C8-C11,1.547
C11-C12,1.519
C12-N13,1.358
C12=O14,1.221
C7-C15,1.556
C15-C16,1.529
C16-N17,1.342
C16=O18,1.225
C15-N19,1.468
N3-C20,1.375
C20:C21,1.361
C21:C22,1.416
C22:N23,1.307
N23:O24,1.414
N19-C5,1.468
O24:C20,1.337
C1-H25,1.061
C4-H26,1.088
C4-H27,1.090
C5-H28,1.094
C6-H29,1.089
C6-H30,1.092
C7-H31,1.091
C9-H32,1.089
C9-H33,1.089
C9-H34,1.090
C10-H35,1.090
C10-H36,1.090
C10-H37,1.092
C11-H38,1.092
C11-H39,1.091
N13-H40,1.005
N13-H41,1.010
C15-H42,1.090
N17-H43,1.006
N17-H44,1.003
N19-H45,1.015
C21-H46,1.073
C22-H47,1.077

angle,value (degrees)
C1-C2-N3,179.5
C2-N3-C4,120.1
C2-N3-C20,118.5
C4-N3-C20,120.4
N3-C4-C5,112.3
C4-C5-C6,115.3
C4-C5-N19,110.4
C6-C5-N19,105.3
C5-C6-C7,104.5
C6-C7-C8,113.9
C6-C7-C15,103.4
C8-C7-C15,115.5
C7-C8-C9,112.6
C7-C8-C10,107.7

**C#CN(C[C@H]1C[C@@H](C(C)(C)CC(N)=O)[C@@H](C(N)=O)N1)c1ccno1**

bond,length (Å)
C1#C2,1.205
C2-N3,1.347
N3-C4,1.467
C4-C5,1.523
C5-C6,1.518
C6-C7,1.531
C7-C8,1.548
C8-C9,1.530
C8-C10,1.534
C8-C11,1.545
C11-C12,1.514
C12-N13,1.358
C12=O14,1.221
C7-C15,1.564
C15-C16,1.528
C16-N17,1.345
C16=O18,1.227
C15-N19,1.470
N3-C20,1.376
C20:C21,1.362
C21:C22,1.415
C22:N23,1.307
N23:O24,1.416
N19-C5,1.463
O24:C20,1.338
C1-H25,1.061
C4-H26,1.089
C4-H27,1.087
C5-H28,1.096
C6-H29,1.092
C6-H30,1.087
C7-H31,1.094
C9-H32,1.091
C9-H33,1.090
C9-H34,1.089
C10-H35,1.091
C10-H36,1.089
C10-H37,1.090
C11-H38,1.092
C11-H39,1.086
N13-H40,1.004
N13-H41,1.009
C15-H42,1.089
N17-H43,1.007
N17-H44,1.005
N19-H45,1.009
C21-H46,1.073
C22-H47,1.077

angle,value (degrees)
C1-C2-N3,178.9
C2-N3-C4,118.5
C2-N3-C20,117.6
C4-N3-C20,120.5
N3-C4-C5,112.5
C4-C5-C6,112.6
C4-C5-N19,110.4
C6-C5-N19,102.9
C5-C6-C7,103.1
C6-C7-C8,114.6
C6-C7-C15,102.3
C8-C7-C15,122.4
C7-C8-C9,113.0
C7-C8-C10,107.1

**CO[C@]1(CCO)[C@H]2C[C@@H](NO)CC[C@](NO)(P(C)C)[C@H]21**

bond,length (Å)
C1-O2,1.413
O2-C3,1.412
C3-C4,1.510
C4-C5,1.525
C5-O6,1.415
C3-C7,1.498
C7-C8,1.505
C8-C9,1.523
C9-N10,1.466
N10-O11,1.443
C9-C12,1.528
C12-C13,1.533
C13-C14,1.550
C14-N15,1.467
N15-O16,1.436
C14-P17,1.895
P17-C18,1.839
P17-C19,1.839
C14-C20,1.527
C20-C3,1.515
C20-C7,1.520
C1-H21,1.086
C1-H22,1.093
C1-H23,1.092
C4-H24,1.093
C4-H25,1.089
C5-H26,1.093
C5-H27,1.089
O6-H28,0.961
C7-H29,1.084
C8-H30,1.087
C8-H31,1.091
C9-H32,1.097
N10-H33,1.016
O11-H34,0.959
C12-H35,1.095
C12-H36,1.090
C13-H37,1.094
C13-H38,1.092
N15-H39,1.016
O16-H40,0.959
C18-H41,1.089
C18-H42,1.090
C18-H43,1.090
C19-H44,1.086
C19-H45,1.088
C19-H46,1.090
C20-H47,1.086

angle,value (degrees)
C1-O2-C3,114.5
O2-C3-C4,112.7
O2-C3-C7,110.4
O2-C3-C20,114.4
C4-C3-C7,122.3
C4-C3-C20,126.3
C7-C3-C20,60.6
C3-C4-C5,111.2
C4-C5-O6,112.8
C3-C7-C8,123.8
C3-C7-C20,60.3
C8-C7-C20,122.2
C7-C8-C9,111.0
C8-C9-N10,109.4

**CO[C@]1(CCO)[C@H]2C[C@@H](NO)CC[C@](NO)(P(C)C)[C@@H]21**

bond,length (Å)
C1-O2,1.415
O2-C3,1.399
C3-C4,1.508
C4-C5,1.522
C5-O6,1.413
C3-C7,1.511
C7-C8,1.500
C8-C9,1.539
C9-N10,1.467
N10-O11,1.443
C9-C12,1.541
C12-C13,1.542
C13-C14,1.557
C14-N15,1.477
N15-O16,1.439
C14-P17,1.880
P17-C18,1.840
P17-C19,1.836
C14-C20,1.511
C20-C3,1.501
C20-C7,1.503
C1-H21,1.086
C1-H22,1.092
C1-H23,1.092
C4-H24,1.094
C4-H25,1.091
C5-H26,1.089
C5-H27,1.094
O6-H28,0.965
C7-H29,1.087
C8-H30,1.094
C8-H31,1.090
C9-H32,1.097
N10-H33,1.016
O11-H34,0.959
C12-H35,1.092
C12-H36,1.092
C13-H37,1.093
C13-H38,1.094
N15-H39,1.018
O16-H40,0.959
C18-H41,1.090
C18-H42,1.088
C18-H43,1.090
C19-H44,1.091
C19-H45,1.087
C19-H46,1.090
C20-H47,1.086

angle,value (degrees)
C1-O2-C3,113.9
O2-C3-C4,114.2
O2-C3-C7,115.5
O2-C3-C20,115.7
C4-C3-C7,122.1
C4-C3-C20,118.8
C7-C3-C20,59.9
C3-C4-C5,112.9
C4-C5-O6,112.8
C3-C7-C8,131.2
C3-C7-C20,59.7
C8-C7-C20,114.6
C7-C8-C9,107.5
C8-C9-N10,112.6

**CC[C@H]1C[C@H](SC)C(=O)O1**

bond,length (Å)
C1-C2,1.521
C2-C3,1.509
C3-C4,1.527
C4-C5,1.521
C5-S6,1.814
S6-C7,1.801
C5-C8,1.518
C8=O9,1.198
C8-O10,1.351
O10-C3,1.446
C1-H11,1.088
C1-H12,1.088
C1-H13,1.090
C2-H14,1.092
C2-H15,1.093
C3-H16,1.093
C4-H17,1.091
C4-H18,1.088
C5-H19,1.087
C7-H20,1.086
C7-H21,1.087
C7-H22,1.088

angle,value (degrees)
C1-C2-C3,113.0
C2-C3-C4,114.9
C2-C3-O10,108.9
C4-C3-O10,104.6
C3-C4-C5,102.6
C4-C5-S6,109.4
C4-C5-C8,102.4
S6-C5-C8,109.4
C5-S6-C7,100.3
C5-C8-O9,127.6
C5-C8-O10,109.6
O9-C8-O10,122.8
C8-O10-C3,110.9